Electron affinities of radicals, computed (isolated molecules, 298.15 K, machine-learned potential, ±2 kJ/mol)

radical: anion, electron affinity (kJ/mol)
[NH]C1C2CCCC12: [NH-]C1C2CCCC12, 64.1
O=C[C]1C2CCCC12: O=C[C-]1C2CCCC12, 173.7
O=S1(=O)[CH]CC=C1: O=S1(=O)C=CC[CH-]1, 174.6
O=C(O)[C]1C2CCCC12: O=C(O)[C-]1C2CCCC12, 175.0
[O]CC1C2CCCC12: [O-]CC1C2CCCC12, 181.9
O=S1(=O)[CH]CC=C1CF: O=S1(=O)[CH-]CC=C1CF, 194.0
O=S1(=O)[CH]CC=C1F: O=S1(=O)[CH-]CC=C1F, 200.9
O=S1(=O)[CH]CC=C1CO: O=S1(=O)[CH-]CC=C1CO, 201.7
[O]CC1=CCCS1(=O)=O: O=S1(=O)CCC=C1C[O-], 246.1
[O]C(=O)C1C2CCCC21: O=C([O-])C1C2CCCC21, 322.7